**Dissociation curves (calculated, isolated molecules, molecules kept rigid in the shapes that they have in contact, zero with the same shapes far apart, from a machine-learned potential, ±0.004 eV)**

hydronium ([OH3+]) and carbon disulfide (S=C=S), H···S

| distance (Å) | energy (eV) |
| --- | --- |
| 1.50 | -0.365 |
| 1.70 | -0.823 |
| 1.90 | -0.921 |
| 2.10 | -0.865 |
| 2.30 | -0.751 |
| 2.60 | -0.567 |
| 2.90 | -0.413 |
| 3.40 | -0.244 |
| 3.90 | -0.152 |
| 4.90 | -0.070 |
| 5.90 | -0.035 |
| 7.90 | -0.015 |

ethanol (CCO) and benzene (c1ccccc1), H···C

| distance (Å) | energy (eV) |
| --- | --- |
| 2.04 | -0.086 |
| 2.24 | -0.169 |
| 2.44 | -0.188 |
| 2.64 | -0.177 |
| 2.84 | -0.156 |
| 3.14 | -0.121 |
| 3.44 | -0.091 |
| 3.94 | -0.057 |
| 4.44 | -0.037 |
| 5.44 | -0.016 |
| 6.44 | -0.008 |
| 8.44 | -0.003 |

C[SiH2]OC(C)=O and methyl formate (COC=O), O···C

| distance (Å) | energy (eV) |
| --- | --- |
| 2.88 | -0.079 |
| 3.08 | -0.170 |
| 3.28 | -0.190 |
| 3.48 | -0.178 |
| 3.68 | -0.156 |
| 3.98 | -0.120 |
| 4.28 | -0.090 |
| 4.78 | -0.056 |
| 5.28 | -0.035 |
| 6.28 | -0.016 |
| 7.28 | -0.009 |
| 9.28 | -0.003 |

C=C(C)CN and methylamine (CN), H···N

| distance (Å) | energy (eV) |
| --- | --- |
| 1.86 | -0.110 |
| 2.06 | -0.215 |
| 2.26 | -0.238 |
| 2.46 | -0.225 |
| 2.66 | -0.197 |
| 2.96 | -0.152 |
| 3.26 | -0.112 |
| 3.76 | -0.065 |
| 4.26 | -0.038 |
| 5.26 | -0.014 |
| 6.26 | -0.006 |
| 8.26 | -0.002 |

CC(=O)/C=C/P and fluorobenzene (Fc1ccccc1), P···C

| distance (Å) | energy (eV) |
| --- | --- |
| 3.46 | -0.122 |
| 3.66 | -0.206 |
| 3.86 | -0.226 |
| 4.06 | -0.214 |
| 4.26 | -0.190 |
| 4.56 | -0.149 |
| 4.86 | -0.112 |
| 5.36 | -0.068 |
| 5.86 | -0.041 |
| 6.86 | -0.017 |
| 7.86 | -0.008 |
| 9.86 | -0.002 |

F[C@@H]1C=COC1 and chloromethane (CCl), H···Cl

| distance (Å) | energy (eV) |
| --- | --- |
| 2.39 | -0.059 |
| 2.59 | -0.138 |
| 2.79 | -0.155 |
| 2.99 | -0.146 |
| 3.19 | -0.127 |
| 3.49 | -0.096 |
| 3.79 | -0.072 |
| 4.29 | -0.044 |
| 4.79 | -0.028 |
| 5.79 | -0.013 |
| 6.79 | -0.007 |
| 8.79 | -0.003 |